Relaxed molecules: calculated positions (Å); atoms in the order of the SMILES, hydrogens last

C1: at (-2.654, 4.258, 0.351)
C2: at (-1.463, 3.745, 0.661)
C3: at (-0.816, 2.627, -0.094)
C4: at (-0.731, 1.323, 0.719)
N5: at (-2.085, 0.877, 1.012)
C6: at (0.050, 1.589, 1.956)
N7: at (0.648, 1.784, 2.928)
C8: at (0.005, 0.255, -0.097)
C9: at (0.109, -1.102, 0.597)
C10: at (0.920, -2.066, -0.224)
C11: at (2.288, -2.216, -0.001)
C12: at (3.049, -3.072, -0.792)
C13: at (2.447, -3.789, -1.820)
C14: at (1.083, -3.646, -2.051)
C15: at (0.327, -2.792, -1.258)
H16: at (-3.085, 5.063, 0.928)
H17: at (-3.220, 3.890, -0.495)
H18: at (-0.919, 4.135, 1.514)
H19: at (-1.388, 2.398, -0.994)
H20: at (0.196, 2.909, -0.390)
H21: at (-2.613, 1.635, 1.429)
H22: at (-2.082, 0.111, 1.671)
H23: at (1.009, 0.620, -0.325)
H24: at (-0.533, 0.145, -1.039)
H25: at (-0.890, -1.513, 0.751)
H26: at (0.573, -0.977, 1.578)
H27: at (2.758, -1.662, 0.802)
H28: at (4.107, -3.180, -0.600)
H29: at (3.036, -4.457, -2.432)
H30: at (0.609, -4.205, -2.846)
H31: at (-0.736, -2.688, -1.438)

SMILES: C=CC[C@](N)(C#N)CCc1ccccc1


C1: at (-0.681, 3.220, 2.341)
C2: at (-1.499, 2.761, 1.396)
O3: at (-1.231, 1.825, 0.440)
C4: at (0.051, 1.228, 0.478)
C5: at (1.088, 2.195, 0.050)
N6: at (1.914, 2.923, -0.302)
C7: at (0.038, 0.047, -0.440)
C8: at (0.347, -1.183, -0.019)
C9: at (0.368, -2.374, -0.865)
C10: at (0.711, -3.554, -0.328)
C11: at (0.007, -2.234, -2.313)
H12: at (0.349, 2.920, 2.451)
H13: at (-1.066, 3.958, 3.027)
H14: at (-2.516, 3.106, 1.292)
H15: at (0.286, 0.910, 1.498)
H16: at (-0.226, 0.254, -1.469)
H17: at (0.608, -1.333, 1.023)
H18: at (0.740, -4.454, -0.922)
H19: at (0.971, -3.635, 0.719)
H20: at (-1.002, -1.835, -2.425)
H21: at (0.687, -1.547, -2.819)
H22: at (0.054, -3.197, -2.815)

SMILES: C=CO[C@H](C#N)/C=C/C(=C)C